Conformers, calculated (gas phase, atoms numbered as in the SMILES, hydrogens last, ±0.004 eV):

C=C[C@]1(C(C)(C)CC(C)C)CCC[C@]1(S)C(F)F

conformer: shape | relative energy (eV)
1: C1-C2-C3-C4 124°; C2-C3-C4-C5 -46°; C3-C4-C7-C8 -153°; C4-C7-C8-C9 -66°; C13-C14-S15-H43 -55° | 0.000
2: C1-C2-C3-C4 126°; C2-C3-C4-C5 -42°; C3-C4-C7-C8 -153°; C4-C7-C8-C9 -68°; C13-C14-S15-H43 -56° | 0.002
3: C1-C2-C3-C4 127°; C2-C3-C4-C5 -52°; C3-C4-C7-C8 151°; C4-C7-C8-C9 66°; C13-C14-S15-H43 -53° | 0.059
4: C1-C2-C3-C4 104°; C2-C3-C4-C5 171°; C3-C4-C7-C8 150°; C4-C7-C8-C9 70°; C13-C14-S15-H43 -60° | 0.084
5: C1-C2-C3-C4 127°; C2-C3-C4-C5 -49°; C3-C4-C7-C8 -152°; C4-C7-C8-C9 171°; C13-C14-S15-H43 -57° | 0.084

C=C[C@]1(C(C)(C)NN)CCNC1

1: C1-C2-C3-C4 -105°; C2-C3-C4-C5 73°; C3-C4-N7-N8 -173°; C4-N7-N8-H23 92°; hydrogen bond N7-H···N11 2.09 Å | 0.000
2: C1-C2-C3-C4 109°; C2-C3-C4-C5 180°; C3-C4-N7-N8 173°; C4-N7-N8-H23 150° | 0.016
3: C1-C2-C3-C4 140°; C2-C3-C4-C5 -65°; C3-C4-N7-N8 75°; C4-N7-N8-H23 -153° | 0.020
4: C1-C2-C3-C4 -102°; C2-C3-C4-C5 66°; C3-C4-N7-N8 -75°; C4-N7-N8-H23 -39°; hydrogen bond N8-H···N11 2.15 Å | 0.023
5: C1-C2-C3-C4 99°; C2-C3-C4-C5 56°; C3-C4-N7-N8 -168°; C4-N7-N8-H23 93°; hydrogen bond N7-H···N11 2.27 Å | 0.031

C=C[C@]1(C(C)C)C[C@H](O)CO1

1: C1-C2-C3-C4 -116°; C2-C3-C4-C5 -64°; C7-C8-O9-H25 -51° | 0.000
2: C1-C2-C3-C4 -121°; C2-C3-C4-C5 52°; C7-C8-O9-H25 -49° | 0.028
3: C1-C2-C3-C4 99°; C2-C3-C4-C5 46°; C7-C8-O9-H25 -46° | 0.106
4: C1-C2-C3-C4 -118°; C2-C3-C4-C5 60°; C7-C8-O9-H25 -55° | 0.110
5: C1-C2-C3-C4 113°; C2-C3-C4-C5 174°; C7-C8-O9-H25 -56° | 0.149

C=C[C@]1(C(C)C)C[C@@H](O)CO1

1: C1-C2-C3-C4 -109°; C2-C3-C4-C5 -56°; C7-C8-O9-H25 68° | 0.000
2: C1-C2-C3-C4 101°; C2-C3-C4-C5 61°; C7-C8-O9-H25 67° | 0.047
3: C1-C2-C3-C4 -111°; C2-C3-C4-C5 -56°; C7-C8-O9-H25 169° | 0.057
4: C1-C2-C3-C4 -116°; C2-C3-C4-C5 62°; C7-C8-O9-H25 57° | 0.080
5: C1-C2-C3-C4 -118°; C2-C3-C4-C5 61°; C7-C8-O9-H25 -170° | 0.082